Computed positions (Å) and forces (kJ/mol/Å, ±0.9), distorted molecules. Atoms in the order of the SMILES, hydrogens last

C#C[C@H]1CC[C@@H]1[N+](=O)[O-]

Energy above the relaxed shape: 24.5 kJ/mol

atom	x (Å)	y (Å)	z (Å)	Fx (kJ/mol/Å)	Fy (kJ/mol/Å)	Fz (kJ/mol/Å)
C1	1.083	1.994	2.128	-11.0	-6.3	-6.2
C2	0.580	1.449	1.190	-77.9	-130.2	-192.9
C3	0.032	0.684	0.015	-90.6	320.9	31.5
C4	0.950	0.309	-1.167	92.0	-31.7	80.4
C5	0.146	-0.996	-1.257	-86.9	57.7	-83.6
C6	-0.303	-0.759	0.191	-27.4	-71.4	-52.3
N7	-1.716	-1.087	0.470	-138.1	21.5	17.0
O8	-2.613	-0.499	-0.157	110.9	-48.2	41.8
O9	-1.923	-1.932	1.332	7.3	8.7	-21.3
H10	1.466	2.462	2.968	43.9	52.5	83.9
H11	-0.890	1.246	-0.407	131.6	-96.2	73.8
H12	1.945	0.086	-0.753	-16.4	21.4	-33.2
H13	1.029	0.981	-2.016	-11.7	-7.7	4.3
H14	-0.682	-0.860	-1.974	9.7	-9.1	53.7
H15	0.635	-1.905	-1.497	55.5	-73.6	-3.7
H16	0.283	-1.272	0.939	8.8	-8.1	6.7

Bond to hydrogen, length, relaxed length, force on H away from its neighbour:
C1–H10 1.035 1.061 108.1
C3–H11 1.159 1.090 -178.2
C4–H12 1.101 1.087 -31.7
C4–H13 1.086 1.085 -9.0
C5–H14 1.104 1.087 -43.3
C5–H15 1.060 1.085 89.6
C6–H16 1.080 1.084 13.3

N[C@H]1O[C@H]1c1cccs1

Energy above the relaxed shape: 330.4 kJ/mol

atom	x (Å)	y (Å)	z (Å)	Fx (kJ/mol/Å)	Fy (kJ/mol/Å)	Fz (kJ/mol/Å)
N1	1.926	0.374	1.335	-751.6	-804.8	-326.5
C2	0.796	1.062	1.577	52.5	334.1	519.7
O3	0.113	2.027	0.697	7.0	-135.0	189.6
C4	-0.531	0.768	1.323	179.3	-87.9	-656.1
C5	-0.645	-0.129	0.129	-240.6	10.3	-263.1
C6	-0.428	0.179	-1.256	67.3	-346.4	90.2
C7	-0.707	-0.997	-2.174	-323.7	138.3	1217.7
C8	-1.350	-2.004	-1.436	65.6	281.6	-49.8
S9	-1.684	-1.528	0.207	90.3	-64.2	-47.4
H10	2.622	0.862	1.288	946.8	696.0	50.1
H11	1.895	0.056	0.349	-25.5	-61.7	67.4
H12	0.899	1.388	2.665	-12.4	58.2	-130.7
H13	-1.331	0.872	1.901	-278.2	60.1	256.3
H14	0.287	0.906	-1.533	12.5	101.0	-28.4
H15	-0.421	-1.055	-3.042	266.1	-53.9	-873.7
H16	-1.718	-2.880	-1.869	-55.4	-125.9	-15.7

Bond to hydrogen, length, relaxed length, force on H away from its neighbour:
N1–H10 0.851 1.010 1170.2
N1–H11 1.036 1.010 -44.4
C2–H12 1.140 1.082 -109.2
C4–H13 0.992 1.086 379.8
C6–H14 1.057 1.080 85.4
C7–H15 0.916 1.079 914.7
C8–H16 1.044 1.077 131.7

NC/C=C\c1cccc(C(F)F)c1

Energy above the relaxed shape: 107.7 kJ/mol

atom	x (Å)	y (Å)	z (Å)	Fx (kJ/mol/Å)	Fy (kJ/mol/Å)	Fz (kJ/mol/Å)
N1	-1.987	0.853	-3.229	-0.7	2.0	0.6
C2	-0.924	0.872	-2.222	0.3	-1.9	-0.4
C3	0.032	-0.247	-2.504	0.4	0.3	1.0
C4	0.667	-1.024	-1.617	0.9	-1.4	-0.6
C5	0.619	-0.916	-0.150	15.8	6.6	0.7
C6	0.623	-2.081	0.624	-2.3	-4.7	-3.9
C7	0.558	-2.017	2.008	15.0	3.7	5.6
C8	0.506	-0.786	2.650	0.6	-14.1	3.0
C9	0.528	0.380	1.893	-142.2	-160.2	-102.2
C10	0.346	1.647	2.524	767.7	273.5	238.1
F11	-0.207	1.674	3.713	-214.7	-34.7	90.1
F12	0.022	2.678	1.781	-191.1	69.8	-118.2
C13	0.592	0.317	0.505	3.0	-17.1	-17.7
H14	-2.599	1.648	-3.104	0.5	-1.5	-0.2
H15	-2.558	0.026	-3.109	0.2	0.2	-0.1
H16	-1.289	0.805	-1.193	0.3	0.4	-1.2
H17	-0.405	1.829	-2.317	0.1	0.0	-0.1
H18	0.172	-0.456	-3.559	-0.1	0.2	0.0
H19	1.267	-1.841	-2.002	-1.4	1.4	0.4
H20	0.663	-3.042	0.129	-1.5	0.7	0.3
H21	0.546	-2.928	2.591	0.4	0.7	-0.6
H22	0.447	-0.729	3.727	-5.9	-0.2	-0.4
H23	1.545	2.039	2.870	-238.8	-124.6	-93.5
H24	0.639	1.232	-0.066	-6.3	1.0	-0.9

Bond to hydrogen, length, relaxed length, force on H away from its neighbour:
N1–H14 1.011 1.011 -1.5
N1–H15 1.012 1.012 -0.3
C2–H16 1.094 1.094 -1.3
C2–H17 1.093 1.093 0.1
C3–H18 1.085 1.085 -0.1
C4–H19 1.084 1.084 -2.0
C6–H20 1.082 1.082 -0.8
C7–H21 1.082 1.082 -0.9
C8–H22 1.080 1.080 -0.1
C10–H23 1.308 1.090 -281.0
C13–H24 1.080 1.080 1.0

CCCC(=O)/C=C\[SiH3]

Energy above the relaxed shape: 80.9 kJ/mol

atom	x (Å)	y (Å)	z (Å)	Fx (kJ/mol/Å)	Fy (kJ/mol/Å)	Fz (kJ/mol/Å)
C1	-0.694	3.284	0.938	58.0	-35.5	67.6
C2	-0.741	1.779	1.032	249.0	30.4	-337.2
C3	0.131	1.217	-0.176	-426.5	-253.8	-38.9
C4	0.151	-0.360	-0.148	58.1	78.5	-16.1
O5	-0.440	-1.006	0.705	46.0	22.2	-72.2
C6	0.985	-1.066	-1.232	-83.9	197.0	41.1
C7	1.039	-2.383	-1.253	72.3	16.1	-174.4
Si8	0.172	-3.475	-0.150	-63.0	-229.8	238.5
H9	-1.272	3.634	1.762	-28.0	87.9	50.4
H10	0.329	3.706	0.962	-51.7	-35.9	19.5
H11	-1.139	3.598	0.027	-47.8	38.8	-75.5
H12	-1.694	1.377	0.897	-160.8	-37.3	-2.6
H13	-0.333	1.381	1.901	63.8	-45.6	161.4
H14	1.111	1.501	-0.158	249.8	112.2	-6.4
H15	-0.358	1.446	-1.204	88.7	1.9	156.5
H16	1.422	-0.456	-2.039	-14.3	-16.4	59.1
H17	1.530	-2.794	-2.136	11.0	-15.9	31.2
H18	-1.308	-3.387	-0.144	18.7	21.2	-4.8
H19	0.736	-3.464	1.304	-44.7	4.0	-116.9
H20	0.416	-4.885	-0.679	5.4	59.7	19.5

Bond to hydrogen, length, relaxed length, force on H away from its neighbour:
C1–H9 1.066 1.088 83.0
C1–H10 1.107 1.091 -61.0
C1–H11 1.061 1.091 96.3
C2–H12 1.043 1.090 161.6
C2–H13 1.039 1.090 177.5
C3–H14 1.020 1.096 271.0
C3–H15 1.161 1.095 -175.5
C6–H16 1.102 1.084 -58.0
C7–H17 1.091 1.085 -14.3
Si8–H18 1.483 1.473 -17.4
Si8–H19 1.560 1.472 -125.1
Si8–H20 1.526 1.483 -61.1

CC(O)(O)C(F)F

Energy above the relaxed shape: 15.1 kJ/mol

atom	x (Å)	y (Å)	z (Å)	Fx (kJ/mol/Å)	Fy (kJ/mol/Å)	Fz (kJ/mol/Å)
C1	-0.808	-0.989	0.620	-19.6	28.6	-49.1
C2	-0.069	-0.018	-0.276	31.5	-31.6	-68.2
O3	-1.010	0.792	-0.874	11.6	183.8	-93.2
O4	0.690	-0.670	-1.279	67.0	23.2	68.6
C5	0.970	0.822	0.473	115.7	-113.8	53.1
F6	1.459	1.808	-0.322	-51.1	8.4	15.6
F7	0.393	1.368	1.575	30.2	9.5	-42.3
H8	-1.393	-0.442	1.329	-19.6	29.3	54.7
H9	-1.505	-1.594	0.054	-5.5	4.4	-42.8
H10	-0.150	-1.668	1.106	65.2	-31.9	46.2
H11	-0.536	1.524	-1.377	-75.8	-140.9	93.6
H12	0.091	-1.158	-1.831	-45.9	-26.2	-27.8
H13	1.865	0.201	0.769	-103.9	57.2	-8.3

Bond to hydrogen, length, relaxed length, force on H away from its neighbour:
C1–H8 1.070 1.086 62.0
C1–H9 1.083 1.088 23.5
C1–H10 1.063 1.087 81.8
O3–H11 1.007 0.964 -184.9
O4–H12 0.950 0.961 58.6
C5–H13 1.129 1.088 -116.0

Cc1cc([N+](=O)[O-])no1

Energy above the relaxed shape: 29.1 kJ/mol

atom	x (Å)	y (Å)	z (Å)	Fx (kJ/mol/Å)	Fy (kJ/mol/Å)	Fz (kJ/mol/Å)
C1	-0.974	2.064	-0.503	-7.1	18.5	20.4
C2	-0.364	0.722	-0.364	-37.3	178.7	351.6
C3	0.083	-0.006	0.689	22.7	-26.2	93.7
C4	0.534	-1.189	0.065	-1.2	14.0	40.5
N5	1.123	-2.337	0.734	-1.4	6.1	8.7
O6	1.470	-3.283	0.056	-0.1	-1.3	-3.4
O7	1.218	-2.240	1.951	1.7	-4.1	-0.1
N8	0.386	-1.201	-1.230	-38.4	91.1	18.2
O9	-0.203	0.077	-1.416	57.1	-271.1	-534.1
H10	-1.082	2.521	0.475	-1.2	3.6	-0.6
H11	-1.954	1.988	-0.970	1.7	-2.5	0.3
H12	-0.350	2.703	-1.127	1.1	-3.1	0.6
H13	0.098	0.239	1.732	2.1	-3.6	4.2

Bond to hydrogen, length, relaxed length, force on H away from its neighbour:
C1–H10 1.085 1.085 1.1
C1–H11 1.088 1.088 -1.5
C1–H12 1.090 1.090 -1.5
C3–H13 1.071 1.071 3.3